Bond strengths, calculated (isolated molecules, 298.15 K, some bonds left out, ±2 kJ/mol):

**Oc1cccc(F)c1OC1CCC2CCC2OC1**

| bond | radicals formed | bond dissociation enthalpy (kJ/mol) |
| --- | --- | --- |
| C-O | [O]c1c(O)cccc1F + [CH]1CCC2CCC2OC1 | 265 |
| C-H | Oc1cccc(F)c1OC1CCC2CC[C]2OC1 + hydrogen atom ([H]) | 401 |
| O-H | [O]c1cccc(F)c1OC1CCC2CCC2OC1 + hydrogen atom ([H]) | 401 |
| C-H | Oc1cccc(F)c1O[C]1CCC2CCC2OC1 + hydrogen atom ([H]) | 403 |
| C-H | Oc1cccc(F)c1OC1[CH]OC2CCC2CC1 + hydrogen atom ([H]) | 409 |
| C-H | Oc1cccc(F)c1OC1CC[C]2CCC2OC1 + hydrogen atom ([H]) | 411 |
| C-H | Oc1cccc(F)c1OC1C[CH]C2CCC2OC1 + hydrogen atom ([H]) | 414 |
| C-H | Oc1cccc(F)c1OC1[CH]CC2CCC2OC1 + hydrogen atom ([H]) | 416 |
| C-H | Oc1cccc(F)c1OC1CCC2[CH]CC2OC1 + hydrogen atom ([H]) | 420 |
| C-H | Oc1cccc(F)c1OC1CCC2C[CH]C2OC1 + hydrogen atom ([H]) | 422 |
| C-O | Oc1[c]c(F)ccc1 + [O]C1CCC2CCC2OC1 | 447 |
| C-H | Oc1c[c]cc(F)c1OC1CCC2CCC2OC1 + hydrogen atom ([H]) | 474 |
| C-H | Oc1[c]ccc(F)c1OC1CCC2CCC2OC1 + hydrogen atom ([H]) | 482 |
| C-O | hydroxyl radical ([OH]) + Fc1ccc[c]c1OC1CCC2CCC2OC1 | 484 |
| C-H | Oc1cc[c]c(F)c1OC1CCC2CCC2OC1 + hydrogen atom ([H]) | 484 |
| C-F | Oc1ccc[c]c1OC1CCC2CCC2OC1 + fluorine atom ([F]) | 526 |

**Oc1ccccc1C(O)C1CCC(C(F)F)C1**

| bond | radicals formed | bond dissociation enthalpy (kJ/mol) |
| --- | --- | --- |
| C-C | O[CH]c1ccccc1O + FC(F)C1C[CH]CC1 | 307 |
| C-H | O[C](c1ccccc1O)C1CCC(C(F)F)C1 + hydrogen atom ([H]) | 366 |
| O-H | [O]c1ccccc1C(O)C1CCC(C(F)F)C1 + hydrogen atom ([H]) | 367 |
| C-O | Oc1ccccc1[CH]C1CCC(C(F)F)C1 + hydroxyl radical ([OH]) | 378 |
| C-C | Oc1ccccc1C(O)C1C[CH]CC1 + F[CH]F | 388 |
| C-H | Oc1ccccc1C(O)[C]1CCC(C(F)F)C1 + hydrogen atom ([H]) | 401 |
| C-H | Oc1ccccc1C(O)C1C[CH]C(C(F)F)C1 + hydrogen atom ([H]) | 405 |
| C-H | Oc1ccccc1C(O)C1CC[C](C(F)F)C1 + hydrogen atom ([H]) | 406 |
| C-H | Oc1ccccc1C(O)C1[CH]CC(C(F)F)C1 + hydrogen atom ([H]) | 406 |
| C-H | Oc1ccccc1C(O)C1[CH]C(C(F)F)CC1 + hydrogen atom ([H]) | 409 |
| C-H | Oc1ccccc1C(O)C1CCC([C](F)F)C1 + hydrogen atom ([H]) | 424 |
| C-C | Oc1[c]cccc1 + O[CH]C1CCC(C(F)F)C1 | 435 |
| O-H | [O]C(c1ccccc1O)C1CCC(C(F)F)C1 + hydrogen atom ([H]) | 447 |
| C-H | Oc1ccc[c]c1C(O)C1CCC(C(F)F)C1 + hydrogen atom ([H]) | 470 |
| C-H | Oc1c[c]ccc1C(O)C1CCC(C(F)F)C1 + hydrogen atom ([H]) | 472 |
| C-H | Oc1cc[c]cc1C(O)C1CCC(C(F)F)C1 + hydrogen atom ([H]) | 476 |
| C-O | hydroxyl radical ([OH]) + OC(c1[c]cccc1)C1CCC(C(F)F)C1 | 479 |
| C-H | Oc1[c]cccc1C(O)C1CCC(C(F)F)C1 + hydrogen atom ([H]) | 480 |
| C-F | Oc1ccccc1C(O)C1CCC([CH]F)C1 + fluorine atom ([F]) | 509 |

**Oc1ccn(C(F)F)n1**

| bond | radicals formed | bond dissociation enthalpy (kJ/mol) |
| --- | --- | --- |
| O-H | [O]c1ccn(C(F)F)n1 + hydrogen atom ([H]) | 374 |
| C-N | OC1=N[N]C=C1 + F[CH]F | 381 |
| C-O | hydroxyl radical ([OH]) + FC(F)n1cc[c]n1 | 493 |
| C-F | Oc1ccn([CH]F)n1 + fluorine atom ([F]) | 493 |
| C-H | Oc1c[c]n(C(F)F)n1 + hydrogen atom ([H]) | 505 |
| C-H | Oc1[c]cn(C(F)F)n1 + hydrogen atom ([H]) | 511 |

**Oc1ccnn1C(F)F**

| bond | radicals formed | bond dissociation enthalpy (kJ/mol) |
| --- | --- | --- |
| O-H | [O]c1ccnn1C(F)F + hydrogen atom ([H]) | 322 |
| C-N | OC1=CC=N[N]1 + F[CH]F | 358 |
| C-H | Oc1ccnn1[C](F)F + hydrogen atom ([H]) | 435 |
| C-O | hydroxyl radical ([OH]) + FC(F)n1[c]ccn1 | 484 |
| C-H | Oc1c[c]nn1C(F)F + hydrogen atom ([H]) | 489 |
| C-F | Oc1ccnn1[CH]F + fluorine atom ([F]) | 499 |
| C-H | Oc1[c]cnn1C(F)F + hydrogen atom ([H]) | 506 |

**Oc1ccnnc1**

| bond | radicals formed | bond dissociation enthalpy (kJ/mol) |
| --- | --- | --- |
| O-H | [O]c1ccnnc1 + hydrogen atom ([H]) | 394 |
| C-H | Oc1[c]nncc1 + hydrogen atom ([H]) | 449 |
| C-H | Oc1c[c]nnc1 + hydrogen atom ([H]) | 456 |
| C-O | hydroxyl radical ([OH]) + [c]1ccnnc1 | 465 |
| C-H | Oc1[c]cnnc1 + hydrogen atom ([H]) | 469 |

**Oc1ccnnn1**

| bond | radicals formed | bond dissociation enthalpy (kJ/mol) |
| --- | --- | --- |
| O-H | [O]c1ccnnn1 + hydrogen atom ([H]) | 398 |
| C-H | Oc1c[c]nnn1 + hydrogen atom ([H]) | 457 |
| C-H | Oc1[c]cnnn1 + hydrogen atom ([H]) | 473 |
| C-O | hydroxyl radical ([OH]) + [c]1ccnnn1 | 484 |